Effects of one substituent, calculated (isolated molecules, 298.15 K, from a machine-learned potential, ±2 kJ/mol)

**Bond dissociation enthalpy**

substituent: molecule; product; bond dissociation enthalpy (kJ/mol)
dimethylamino: CN(C)C(NC(=O)c1ccccc1)C(C)(C)C; CN(C)C(NC(=O)c1[c]cccc1)C(C)(C)C + [H]; 462
methoxycarbonyl: COC(=O)C(NC(=O)c1ccccc1)C(C)(C)C; COC(=O)C(NC(=O)c1[c]cccc1)C(C)(C)C + [H]; 465
methyl: CC(NC(=O)c1ccccc1)C(C)(C)C; CC(NC(=O)c1[c]cccc1)C(C)(C)C + [H]; 465
amino: CC(C)(C)C(N)NC(=O)c1ccccc1; CC(C)(C)C(N)NC(=O)c1[c]cccc1 + [H]; 465
acetoxy: CC(=O)OC(NC(=O)c1ccccc1)C(C)(C)C; CC(=O)OC(NC(=O)c1[c]cccc1)C(C)(C)C + [H]; 465

**Proton affinity**

substituent: molecule; product; proton affinity (kJ/mol)
chloromethyl: C[Si](C)(C)CSCCCl; C[Si](C)(C)C[SH+]CCCl; 867
acetyl: CC(=O)CSC[Si](C)(C)C; CC(=O)C[SH+]C[Si](C)(C)C; 875
2-thienyl: C[Si](C)(C)CSCc1cccs1; C[Si](C)(C)C[SH+]Cc1cccs1; 878
dimethylphosphino: CP(C)CSC[Si](C)(C)C; CP(C)C[SH+]C[Si](C)(C)C; 883
4-aminophenyl: C[Si](C)(C)CSCc1ccc(N)cc1; C[Si](C)(C)C[SH+]Cc1ccc(N)cc1; 905